Calculated conformers (isolated molecules, atoms numbered as in the SMILES, hydrogens last, ±0.4 kJ/mol):

C=C(C)C[C@@](N)(C#N)C(F)F:

conformer: shape | relative energy (kJ/mol)
1: C1-C2-C4-C5 93°; C2-C4-C5-N6 -60°; C4-C5-N6-H19 174°; C4-C5-C9-F10 -63° | 0.0
2: C1-C2-C4-C5 -81°; C2-C4-C5-N6 -52°; C4-C5-N6-H19 179°; C4-C5-C9-F10 -61° | 5.7
3: C1-C2-C4-C5 102°; C2-C4-C5-N6 63°; C4-C5-N6-H19 175°; C4-C5-C9-F10 -60° | 6.5
4: C1-C2-C4-C5 94°; C2-C4-C5-N6 -60°; C4-C5-N6-H19 48°; C4-C5-C9-F10 54° | 7.9
5: C1-C2-C4-C5 82°; C2-C4-C5-N6 176°; C4-C5-N6-H19 179°; C4-C5-C9-F10 177° | 9.8

C=C(C)C[C@@](N)(C#N)P(C)C:

1: C1-C2-C4-C5 93°; C2-C4-C5-N6 -56°; C4-C5-N6-H19 52°; C4-C5-P9-C10 -65° | 0.0
2: C1-C2-C4-C5 -89°; C2-C4-C5-N6 59°; C4-C5-N6-H19 62°; C4-C5-P9-C10 -63° | 5.3
3: C1-C2-C4-C5 -80°; C2-C4-C5-N6 -49°; C4-C5-N6-H19 58°; C4-C5-P9-C10 -63° | 5.7
4: C1-C2-C4-C5 121°; C2-C4-C5-N6 75°; C4-C5-N6-H19 58°; C4-C5-P9-C10 -68° | 6.6
5: C1-C2-C4-C5 106°; C2-C4-C5-N6 -49°; C4-C5-N6-H19 -50°; C4-C5-P9-C10 -176° | 11.7

C=C(C)C[C@@](N)(C#N)c1ccc(OC)cc1:

1: C1-C2-C4-C5 90°; C2-C4-C5-N6 -60°; C4-C5-N6-H24 58°; C4-C5-C9-C10 87°; C11-C12-O13-C14 0° | 0.0
2: C1-C2-C4-C5 87°; C2-C4-C5-N6 176°; C4-C5-N6-H24 61°; C4-C5-C9-C10 -101°; C11-C12-O13-C14 1° | 0.6
3: C1-C2-C4-C5 86°; C2-C4-C5-N6 175°; C4-C5-N6-H24 60°; C4-C5-C9-C10 -98°; C11-C12-O13-C14 179° | 1.5
4: C1-C2-C4-C5 99°; C2-C4-C5-N6 65°; C4-C5-N6-H24 59°; C4-C5-C9-C10 90°; C11-C12-O13-C14 -180° | 7.0
5: C1-C2-C4-C5 -16°; C2-C4-C5-N6 -59°; C4-C5-N6-H24 176°; C4-C5-C9-C10 89°; C11-C12-O13-C14 1° | 8.0